Enthalpies of isomers, calculated (gas phase, 298.15 K):

**C4H4ClN3O (±0.018 eV)**

isomer: enthalpy above the lowest of these (eV)
- NC(=O)c1nc(Cl)c[nH]1: 0.000
- Nc1nc(=O)[nH]cc1Cl: 0.150
- CC(=O)c1nc(Cl)n[nH]1: 1.053
- COc1ncc(Cl)nn1: 2.323

**C7H12N2O (±0.02 eV)**

- CC(C)(C)[C@H](CC#N)N=O: 0.000
- CC(C)(C)C[C@H](C#N)N=O: 0.175

**C11H15FN2O3S (±0.012 eV)**

- C=C[C@H](CF)O[C@@H](O)Cc1nc(C(N)=O)sc1C: 0.000
- C=C[C@H](CF)O[C@H](O)Cc1nc(C(N)=O)sc1C: 0.034

**C12H11F (±0.01 eV)**

- CC#C/C=C/c1cccc(CF)c1: 0.000
- CC#C/C=C\c1cccc(CF)c1: 0.014

**C10H13F3 (±0.01 eV)**

- CC(C)[C@@H]1C=C[C@H](C(F)(F)F)C=C1: 0.000
- CC(C)[C@@H]1C=C[C@@H](C(F)(F)F)C=C1: 0.012

**C10H15NOS (±0.01 eV)**

- CS[C@]12CC[C@H]1C[C@](C)(C#N)OC2: 0.000
- CS[C@]12CC[C@H]1C[C@@](C)(C#N)OC2: 0.049
- CS[C@]12CC[C@@H]1C[C@@](C)(C#N)OC2: 0.511
- CS[C@]12CC[C@@H]1C[C@](C)(C#N)OC2: 0.719

**C9H13N3 (±0.01 eV)**

- CN(C)[C@H]1N[C@@H]1c1ccncc1: 0.000
- CN(C)[C@H]1N[C@H]1c1ccncc1: 0.087

**C11H9ClN4O (±0.012 eV)**

- O/N=C\[C@H](c1cnncn1)c1ccccc1Cl: 0.000
- O/N=C/[C@H](c1cnncn1)c1ccccc1Cl: 0.028